**Computed vibrations (gas phase, harmonic)**

CN(C)c1cc(C=O)n[nH]1, C6H9N3O

Vibrational wavenumbers, cm⁻¹: 34, 119, 135, 158, 200, 214, 267, 277, 380, 397, 482, 488, 515, 625, 680, 700, 779, 784, 953, 1010, 1016, 1039, 1083, 1128, 1155, 1177, 1186, 1240, 1289, 1356, 1388, 1444, 1453, 1479, 1495, 1501, 1502, 1513, 1523, 1528, 1636, 1753, 2972, 2990, 2994, 3090, 3103, 3137, 3146, 3291, 3690
Zero-point energy: 404 kJ/mol
Entropy at 298.15 K (vibrations below 60 cm^-1 counted as 60): 406.2 J/(mol K)
Rotational constants (GHz): 3.274, 0.786, 0.644

CN(C)c1cc(CN)[nH]n1, C6H12N4

Vibrational wavenumbers, cm⁻¹: 51, 64, 132, 166, 194, 216, 235, 288, 293, 358, 394, 437, 531, 550, 613, 676, 715, 725, 766, 866, 948, 996, 1010, 1035, 1081, 1082, 1128, 1158, 1171, 1180, 1185, 1261, 1291, 1295, 1338, 1404, 1446, 1448, 1464, 1491, 1498, 1504, 1510, 1514, 1528, 1571, 1621, 1661, 2972, 2983, 3016, 3066, 3092, 3095, 3135, 3156, 3272, 3507, 3597, 3684
Zero-point energy: 500 kJ/mol
Entropy at 298.15 K (vibrations below 60 cm^-1 counted as 60): 419.9 J/(mol K)
Rotational constants (GHz): 3.909, 0.706, 0.613

CN(C)c1cc(O)[nH]n1, C5H9N3O

Vibrational wavenumbers, cm⁻¹: 58, 141, 188, 208, 221, 236, 267, 335, 370, 400, 460, 530, 596, 670, 687, 740, 744, 943, 1006, 1062, 1083, 1128, 1144, 1166, 1179, 1190, 1274, 1304, 1358, 1447, 1450, 1466, 1491, 1502, 1504, 1514, 1565, 1612, 1633, 2976, 2988, 3093, 3097, 3136, 3156, 3276, 3705, 3868
Zero-point energy: 390 kJ/mol
Entropy at 298.15 K (vibrations below 60 cm^-1 counted as 60): 390.4 J/(mol K)
Rotational constants (GHz): 4.147, 1.063, 0.863

CN(C)c1cc(S(C)(=O)=O)n[nH]1, C6H11N3O2S

Vibrational wavenumbers, cm⁻¹: 18, 25, 96, 114, 162, 204, 208, 226, 255, 279, 303, 325, 386, 404, 419, 489, 508, 525, 556, 652, 696, 707, 783, 792, 952, 971, 979, 997, 1036, 1081, 1124, 1131, 1166, 1182, 1200, 1232, 1270, 1350, 1355, 1379, 1426, 1437, 1454, 1457, 1465, 1480, 1493, 1501, 1505, 1513, 1520, 1627, 2990, 2995, 3063, 3101, 3103, 3141, 3146, 3171, 3181, 3295, 3684
Zero-point energy: 480 kJ/mol
Entropy at 298.15 K (vibrations below 60 cm^-1 counted as 60): 463.5 J/(mol K)
Rotational constants (GHz): 2.087, 0.437, 0.398

COC(=O)c1cc(C(=O)O)[nH]n1, C6H6N2O4

Vibrational wavenumbers, cm⁻¹: 45, 71, 99, 113, 154, 168, 191, 280, 301, 334, 455, 501, 552, 566, 618, 646, 705, 709, 786, 800, 823, 875, 973, 1023, 1029, 1111, 1175, 1186, 1213, 1226, 1263, 1316, 1378, 1446, 1469, 1485, 1497, 1507, 1525, 1603, 1782, 1798, 3067, 3149, 3184, 3293, 3647, 3774
Zero-point energy: 340 kJ/mol
Entropy at 298.15 K (vibrations below 60 cm^-1 counted as 60): 435.9 J/(mol K)
Rotational constants (GHz): 3.152, 0.438, 0.385

COC(=O)c1cc(CO)n[nH]1, C6H8N2O3

Vibrational wavenumbers, cm⁻¹: 20, 77, 90, 115, 147, 166, 234, 281, 323, 348, 372, 460, 508, 586, 653, 694, 766, 790, 822, 854, 965, 984, 1000, 1052, 1067, 1140, 1186, 1187, 1212, 1223, 1259, 1344, 1369, 1416, 1438, 1481, 1493, 1498, 1507, 1508, 1515, 1604, 1776, 3053, 3068, 3117, 3152, 3185, 3280, 3660, 3838
Zero-point energy: 388 kJ/mol
Entropy at 298.15 K (vibrations below 60 cm^-1 counted as 60): 431.5 J/(mol K)
Rotational constants (GHz): 2.808, 0.553, 0.477